# Computed conformers (gas phase, atoms numbered as in the SMILES, hydrogens last, ±0.1 kcal/mol)

## C[C@H]1N[C@@H]1S(C)(=O)=O

conformer: shape | relative energy (kcal/mol)
- 1: N3-C4-S5-C6 84° | 0.00
- 2: N3-C4-S5-C6 -143° | 0.84
- 3: N3-C4-S5-C6 -30° | 3.30
- 4: N3-C4-S5-C6 -159° | 4.66

17
C[C@H]1N[C@@H]1S(C)(=O)=O conformer 1, 0.00 kcal/mol
C 2.187 0.477 1.508
C 0.811 0.680 0.953
N 0.718 1.188 -0.422
C 0.310 -0.188 -0.135
S -1.410 -0.562 -0.114
C -1.782 -0.844 -1.816
O -1.600 -1.792 0.595
O -2.096 0.632 0.297
H 2.576 1.415 1.903
H 2.171 -0.255 2.314
H 2.861 0.130 0.727
H 0.053 1.041 1.638
H -0.119 1.760 -0.495
H 0.925 -0.980 -0.542
H -2.851 -1.039 -1.862
H -1.531 0.046 -2.387
H -1.224 -1.710 -2.161

17
C[C@H]1N[C@@H]1S(C)(=O)=O conformer 2, 0.84 kcal/mol
C -1.527 1.724 -0.757
C -0.895 0.365 -0.721
N -0.067 -0.005 -1.870
C 0.573 0.222 -0.575
S 1.179 -1.209 0.262
C 0.847 -0.876 1.963
O 0.351 -2.309 -0.150
O 2.599 -1.269 0.094
H -2.453 1.695 -1.327
H -1.754 2.074 0.250
H -0.855 2.434 -1.234
H -1.481 -0.438 -0.288
H -0.134 -1.008 -2.023
H 1.231 1.077 -0.501
H 1.246 -1.723 2.517
H 1.365 0.035 2.250
H -0.225 -0.790 2.111

17
C[C@H]1N[C@@H]1S(C)(=O)=O conformer 3, 3.30 kcal/mol
C 1.489 -1.456 -1.350
C 0.880 -0.424 -0.447
N 0.354 0.833 -1.004
C -0.571 -0.179 -0.502
S -1.552 0.270 0.901
C -0.547 1.408 1.797
O -1.731 -0.913 1.692
O -2.696 0.979 0.410
H 2.504 -1.175 -1.627
H 0.900 -1.564 -2.261
H 1.526 -2.424 -0.852
H 1.381 -0.280 0.502
H 0.369 0.811 -2.018
H -1.175 -0.757 -1.193
H -0.296 2.244 1.153
H -1.174 1.725 2.628
H 0.340 0.905 2.170

17
C[C@H]1N[C@@H]1S(C)(=O)=O conformer 4, 4.66 kcal/mol
C -1.622 -1.557 -0.826
C -1.079 -0.633 0.225
N -0.351 -1.170 1.377
C 0.382 -0.441 0.344
S 1.055 1.097 0.905
C 1.293 1.962 -0.617
O 0.051 1.786 1.656
O 2.345 0.838 1.472
H -0.906 -2.348 -1.053
H -1.836 -1.015 -1.746
H -2.547 -2.021 -0.485
H -1.697 0.212 0.500
H -0.177 -2.162 1.260
H 1.052 -0.978 -0.317
H 0.329 2.119 -1.092
H 1.744 2.915 -0.350
H 1.967 1.395 -1.253

## CC(=O)/C=C(\C)O

- 1: C1-C2-C4-C5 -179°; C4-C5-O7-H15 0° | 0.00
- 2: C1-C2-C4-C5 179°; C4-C5-O7-H15 180° | 0.72
- 3: C1-C2-C4-C5 2°; C4-C5-O7-H15 2° | 2.64

15
CC(=O)/C=C(\C)O conformer 1, 0.00 kcal/mol
C -0.516 -0.628 -2.388
C -0.441 0.171 -1.107
O -0.926 1.287 -1.042
C 0.246 -0.514 -0.001
C 0.433 -0.034 1.244
C 0.004 1.281 1.787
O 1.080 -0.758 2.190
H -1.030 -0.050 -3.148
H 0.488 -0.882 -2.729
H -1.047 -1.564 -2.213
H 0.630 -1.503 -0.225
H 0.887 1.838 2.098
H -0.549 1.842 1.045
H -0.606 1.114 2.674
H 1.348 -1.601 1.815

15
CC(=O)/C=C(\C)O conformer 2, 0.72 kcal/mol
C -1.789 -1.820 -0.513
C -0.657 -0.833 -0.663
O -0.075 -0.714 -1.729
C -0.346 -0.071 0.554
C 0.630 0.846 0.686
C 1.604 1.290 -0.348
O 0.755 1.444 1.900
H -1.544 -2.550 0.259
H -1.963 -2.324 -1.458
H -2.695 -1.304 -0.193
H -0.957 -0.265 1.426
H 2.620 1.121 0.014
H 1.452 0.752 -1.276
H 1.483 2.361 -0.525
H 1.483 2.068 1.867

15
CC(=O)/C=C(\C)O conformer 3, 2.64 kcal/mol
C -0.972 -0.202 -1.687
C 0.034 0.868 -1.336
O 0.312 1.723 -2.162
C 0.689 0.931 -0.024
C 0.591 0.120 1.047
C -0.192 -1.134 1.239
O 1.266 0.406 2.192
H -1.411 0.055 -2.646
H -0.480 -1.171 -1.772
H -1.752 -0.282 -0.932
H 1.339 1.796 0.061
H -1.107 -0.916 1.790
H -0.450 -1.615 0.306
H 0.399 -1.819 1.844
H 1.735 1.238 2.079

## C#C[C@H]1CC[C@]2(COc3ccccc3)CCN[C@]12NC(C)=O

- 1: C5-C6-C7-O8 54°; C6-C7-O8-C9 149°; C7-O8-C9-C10 -161°; N17-C18-N19-C20 52°; C18-N19-C20-C21 175°; hydrogen bond N17-H···O22 2.11 Å | 0.00
- 2: C5-C6-C7-O8 54°; C6-C7-O8-C9 147°; C7-O8-C9-C10 17°; N17-C18-N19-C20 51°; C18-N19-C20-C21 177°; hydrogen bond N17-H···O22 2.12 Å | 0.20
- 3: C5-C6-C7-O8 -174°; C6-C7-O8-C9 -178°; C7-O8-C9-C10 179°; N17-C18-N19-C20 -62°; C18-N19-C20-C21 172° | 0.53
- 4: C5-C6-C7-O8 -59°; C6-C7-O8-C9 -177°; C7-O8-C9-C10 3°; N17-C18-N19-C20 42°; C18-N19-C20-C21 -170° | 2.68
- 5: C5-C6-C7-O8 -67°; C6-C7-O8-C9 179°; C7-O8-C9-C10 179°; N17-C18-N19-C20 -58°; C18-N19-C20-C21 -173°; hydrogen bond N17-H···O22 2.17 Å | 2.84